## Bond dissociation enthalpies (calculated, isolated molecules, 298.15 K, from a machine-learned potential, ±2 kJ/mol)

### CC(=O)c1ccc(F)o1

bond: radicals formed; bond dissociation enthalpy (kJ/mol)
C-C: methyl radical, [CH3] + O=[C]c1ccc(F)o1; 362
C-C: acetyl radical, C[C]=O + Fc1cc[c]o1; 452
C-F: CC(=O)c1cc[c]o1 + fluorine atom, [F]; 546
C-H: [CH2]C(=O)c1ccc(F)o1 + hydrogen atom, [H]; 403
C-H: CC(=O)c1[c]cc(F)o1 + hydrogen atom, [H]; 506
C-H: CC(=O)c1c[c]c(F)o1 + hydrogen atom, [H]; 511

### CC(=O)c1ccc(N)o1

C-C: methyl radical, [CH3] + Nc1ccc([C]=O)o1; 356
C-C: acetyl radical, C[C]=O + Nc1cc[c]o1; 456
C-N: CC(=O)c1cc[c]o1 + amino radical, [NH2]; 470
C-H: [CH2]C(=O)c1ccc(N)o1 + hydrogen atom, [H]; 403
C-H: CC(=O)c1[c]cc(N)o1 + hydrogen atom, [H]; 501
C-H: CC(=O)c1c[c]c(N)o1 + hydrogen atom, [H]; 505
N-H: CC(=O)c1ccc([NH])o1 + hydrogen atom, [H]; 331